Calculated conformers (isolated molecules, atoms numbered as in the SMILES, hydrogens last, ±0.4 kJ/mol):

**c1ccc2cc(S[C@H]3[C@@H]4CCCC[C@@H]4[C@H]4CCC[C@H]43)ccc2c1**

conformer: shape | ΔE (kJ/mol)
1: C5-C6-S7-C8 3°; C6-S7-C8-C9 162°; C8 on C9 equatorial; C15 on C14 axial | 0.0
2: C5-C6-S7-C8 -121°; C6-S7-C8-C9 60°; C8 on C9 equatorial; C15 on C14 axial | 2.1
3: C5-C6-S7-C8 0°; C6-S7-C8-C9 170°; C8 on C9 equatorial; C15 on C14 axial | 2.4
4: C5-C6-S7-C8 145°; C6-S7-C8-C9 179°; C8 on C9 equatorial; C15 on C14 axial | 4.6
5: C5-C6-S7-C8 164°; C6-S7-C8-C9 174°; C8 on C9 equatorial; C15 on C14 axial | 4.6

**C=C/C=C/[C@H](C=O)C(C)C**

1: C1-C2-C3-C4 179°; C3-C4-C5-C6 -108°; C4-C5-C6-O7 -104°; C4-C5-C8-C9 -54° | 0.0
2: C1-C2-C3-C4 179°; C3-C4-C5-C6 -115°; C4-C5-C6-O7 -130°; C4-C5-C8-C9 52° | 1.8
3: C1-C2-C3-C4 -180°; C3-C4-C5-C6 30°; C4-C5-C6-O7 -134°; C4-C5-C8-C9 57° | 4.2
4: C1-C2-C3-C4 -179°; C3-C4-C5-C6 96°; C4-C5-C6-O7 105°; C4-C5-C8-C9 -63° | 4.2
5: C1-C2-C3-C4 179°; C3-C4-C5-C6 -122°; C4-C5-C6-O7 140°; C4-C5-C8-C9 -169° | 6.9